**Bonds broken and formed (calculated, isolated molecules, 298.15 K, bond dissociation enthalpies in kcal/mol, ±0.6 kcal/mol)**

COC(=O)c1c[nH]c2cc(O)ccc12 + ClCl → COC(=O)c1c[nH]c2c(Cl)c(O)ccc12 + Cl; broken C-H in COC(=O)c1c[nH]c2cc(O)ccc12 115.1, Cl-Cl in ClCl 57.8; formed C-Cl in COC(=O)c1c[nH]c2c(Cl)c(O)ccc12 100.5, H-Cl in Cl 103.0; ΔH 172.9 - 203.5 = -30.6 kcal/mol

CC(=O)NCNC(=O)COC(C)=O + [H][H] → CNC(=O)COC(C)=O + CC(N)=O; broken C-N in CC(=O)NCNC(=O)COC(C)=O 95.8, H-H in [H][H] 104.1; formed C-H in CNC(=O)COC(C)=O 93.6, N-H in CC(N)=O 111.6; ΔH 199.9 - 205.2 = -5.3 kcal/mol